Computed enthalpies of homolysis (isolated molecules, 298.15 K, from a machine-learned potential, ±0.5 kcal/mol)

CCc1ccnc(C(C)=O)n1

bond,radicals formed,enthalpy of homolysis (kcal/mol)
C-C,[CH3] (methyl radical) + [CH2]c1ccnc(C(C)=O)n1,80.5
C-C,CCc1ccnc([C]=O)n1 + [CH3] (methyl radical),86.3
C-H,C[CH]c1ccnc(C(C)=O)n1 + [H] (hydrogen atom),87.9
C-C,CCc1ccn[c]n1 + C[C]=O (acetyl radical),90.8
C-H,[CH2]C(=O)c1nccc(CC)n1 + [H] (hydrogen atom),95.5
C-C,[CH2]C (ethyl radical) + CC(=O)c1n[c]ccn1,99.4
C-H,[CH2]Cc1ccnc(C(C)=O)n1 + [H] (hydrogen atom),102.1
C-H,CCc1c[c]nc(C(C)=O)n1 + [H] (hydrogen atom),106.7
C-H,CCc1[c]cnc(C(C)=O)n1 + [H] (hydrogen atom),114.2

CCc1ccnc(OC)n1

bond,radicals formed,enthalpy of homolysis (kcal/mol)
C-O,CCc1ccnc([O])n1 + [CH3] (methyl radical),79.9
C-C,[CH3] (methyl radical) + [CH2]c1ccnc(OC)n1,80.1
C-H,C[CH]c1ccnc(OC)n1 + [H] (hydrogen atom),88.1
C-H,[CH2]Oc1nccc(CC)n1 + [H] (hydrogen atom),98.7
C-C,[CH2]C (ethyl radical) + COc1n[c]ccn1,99.1
C-H,[CH2]Cc1ccnc(OC)n1 + [H] (hydrogen atom),102.1
C-H,CCc1c[c]nc(OC)n1 + [H] (hydrogen atom),106.5
C-O,CCc1ccn[c]n1 + C[O] (methoxy radical),107.2
C-H,CCc1[c]cnc(OC)n1 + [H] (hydrogen atom),115.5

CCc1ccnc([Si](C)(C)C)n1

bond,radicals formed,enthalpy of homolysis (kcal/mol)
C-C,[CH3] (methyl radical) + [CH2]c1ccnc([Si](C)(C)C)n1,80.2
C-H,C[CH]c1ccnc([Si](C)(C)C)n1 + [H] (hydrogen atom),88.0
C-Si,CCc1ccnc([Si](C)C)n1 + [CH3] (methyl radical),91.2
C-Si,CCc1ccn[c]n1 + C[Si](C)C,97.8
C-C,[CH2]C (ethyl radical) + C[Si](C)(C)c1n[c]ccn1,98.3
C-H,[CH2][Si](C)(C)c1nccc(CC)n1 + [H] (hydrogen atom),101.4
C-H,[CH2]Cc1ccnc([Si](C)(C)C)n1 + [H] (hydrogen atom),101.9
C-H,CCc1c[c]nc([Si](C)(C)C)n1 + [H] (hydrogen atom),105.6
C-H,CCc1[c]cnc([Si](C)(C)C)n1 + [H] (hydrogen atom),113.0

CCc1ccncn1

bond,radicals formed,enthalpy of homolysis (kcal/mol)
C-C,[CH3] (methyl radical) + [CH2]c1ccncn1,80.1
C-H,C[CH]c1ccncn1 + [H] (hydrogen atom),88.2
C-C,[CH2]C (ethyl radical) + [c]1ccncn1,99.2
C-H,[CH2]Cc1ccncn1 + [H] (hydrogen atom),102.0
C-H,CCc1c[c]ncn1 + [H] (hydrogen atom),106.6
C-H,CCc1ccn[c]n1 + [H] (hydrogen atom),108.5
C-H,CCc1[c]cncn1 + [H] (hydrogen atom),113.8